Conformers of C[Si](C)(C)OC(=O)[C@@H]1CSC[C@]2(OC(F)(F)F)CSCO[C@H]12, computed (gas phase, atoms numbered as in the SMILES, hydrogens last, from a machine-learned potential, ±0.1 kcal/mol)

conformer: shape | relative energy (kcal/mol)
1: C1-Si2-O5-C6 -64°; Si2-O5-C6-O7 4°; O5-C6-C8-C9 172°; C11-C12-O13-C14 -76°; C12-O13-C14-F15 43°; C6 on C8 equatorial; O13 on C12 axial; C18 on C12 equatorial; O21 on C22 axial; C11 on C12 axial; O13 on C12 equatorial; C8 on C22 equatorial | 0.00
2: C1-Si2-O5-C6 61°; Si2-O5-C6-O7 1°; O5-C6-C8-C9 -23°; C11-C12-O13-C14 -77°; C12-O13-C14-F15 164°; C6 on C8 equatorial; O13 on C12 axial; C18 on C12 equatorial; O21 on C22 axial; C11 on C12 axial; O13 on C12 equatorial; C8 on C22 equatorial | 0.57
3: C1-Si2-O5-C6 60°; Si2-O5-C6-O7 3°; O5-C6-C8-C9 173°; C11-C12-O13-C14 -156°; C12-O13-C14-F15 73°; C6 on C8 equatorial; O13 on C12 axial; C18 on C12 equatorial; O21 on C22 axial; C11 on C12 axial; O13 on C12 equatorial; C8 on C22 equatorial | 1.26